# Computed bond strengths (gas phase, 298.15 K, some bonds left out, machine-learned potential, ±2 kJ/mol)

## COC(C)CCS(C)(=O)=O

bond: radicals formed; bond dissociation enthalpy (kJ/mol)
C-O: [CH3] + CC([O])CCS(C)(=O)=O; 352
C-O: C[O] + C[CH]CCS(C)(=O)=O; 368
C-C: CO[CH]CCS(C)(=O)=O + [CH3]; 363
C-C: C[CH]OC + [CH2]CS(C)(=O)=O; 360
C-C: [CH2]C(C)OC + [CH2]S(C)(=O)=O; 399
C-S: [CH2]CC(C)OC + C[S](=O)=O; 308
C-S: COC(C)CC[S](=O)=O + [CH3]; 299
C-H: [CH2]OC(C)CCS(C)(=O)=O + [H]; 402
C-H: CO[C](C)CCS(C)(=O)=O + [H]; 401
C-H: [CH2]C(CCS(C)(=O)=O)OC + [H]; 428
C-H: COC(C)[CH]CS(C)(=O)=O + [H]; 414
C-H: COC(C)C[CH]S(C)(=O)=O + [H]; 421
C-H: [CH2]S(=O)(=O)CCC(C)OC + [H]; 437

## COC(C)CCSC

C-O: [CH3] + CSCCC(C)[O]; 346
C-O: C[O] + C[CH]CCSC; 364
C-C: CO[CH]CCSC + [CH3]; 362
C-C: C[CH]OC + [CH2]CSC; 356
C-C: [CH2]C(C)OC + [CH2]SC; 349
C-S: [CH2]CC(C)OC + C[S]; 307
C-S: COC(C)CC[S] + [CH3]; 305
C-H: [CH2]OC(C)CCSC + [H]; 401
C-H: CO[C](C)CCSC + [H]; 400
C-H: [CH2]C(CCSC)OC + [H]; 426
C-H: COC(C)[CH]CSC + [H]; 414
C-H: COC(C)C[CH]SC + [H]; 389
C-H: [CH2]SCCC(C)OC + [H]; 389

## COC(C)CC[N+](=O)[O-]

C-O: [CH3] + CC([O])CC[N+](=O)[O-]; 354
C-O: C[O] + C[CH]CC[N+](=O)[O-]; 366
C-C: CO[CH]CC[N+](=O)[O-] + [CH3]; 363
C-C: C[CH]OC + [CH2]C[N+](=O)[O-]; 369
C-C: [CH2]C(C)OC + [CH2][N+](=O)[O-]; 390
C-H: [CH2]OC(C)CC[N+](=O)[O-] + [H]; 402
C-H: CO[C](C)CC[N+](=O)[O-] + [H]; 399
C-H: [CH2]C(CC[N+](=O)[O-])OC + [H]; 428
C-H: COC(C)[CH]C[N+](=O)[O-] + [H]; 423
C-H: COC(C)C[CH][N+](=O)[O-] + [H]; 409
C-N: [CH2]CC(C)OC + O=[N+][O-]; 265

## COCCC(C)C(=O)OC

C-O: [CH3] + COC(=O)C(C)CC[O]; 350
C-O: C[O] + [CH2]CC(C)C(=O)OC; 363
C-C: [CH2]OC + [CH2]C(C)C(=O)OC; 368
C-C: [CH2]COC + C[CH]C(=O)OC; 349
C-C: COCC[CH]C(=O)OC + [CH3]; 349
C-C: C[CH]CCOC + CO[C]=O; 389
C-O: COCCC(C)[C]=O + C[O]; 420
C-O: COCCC(C)C([O])=O + [CH3]; 366
C-H: [CH2]OCCC(C)C(=O)OC + [H]; 406
C-H: CO[CH]CC(C)C(=O)OC + [H]; 398
C-H: COC[CH]C(C)C(=O)OC + [H]; 421
C-H: [CH2]C(CCOC)C(=O)OC + [H]; 430
C-H: [CH2]OC(=O)C(C)CCOC + [H]; 415